Vibrations (computed, gas phase, harmonic)

Nc1ccc(-c2ccc(-c3ccccc3)o2)cc1, C16H13NO

Harmonic vibrations (cm^-1): 15, 25, 60, 69, 101, 165, 191, 244, 273, 283, 351, 364, 385, 405, 410, 418, 495, 513, 521, 609, 626, 640, 650, 655, 681, 695, 700, 735, 771, 793, 826, 834, 845, 850, 857, 926, 935, 945, 954, 972, 987, 1002, 1015, 1030, 1042, 1046, 1081, 1088, 1096, 1104, 1147, 1173, 1199, 1201, 1244, 1301, 1310, 1319, 1322, 1328, 1358, 1359, 1392, 1470, 1484, 1521, 1542, 1592, 1620, 1632, 1642, 1656, 1661, 1676, 3173, 3174, 3181, 3188, 3193, 3197, 3206, 3208, 3213, 3256, 3269, 3566, 3669
Zero-point energy: 652 kJ/mol
Entropy at 298.15 K (vibrations below 60 cm^-1 counted as 60): 504.7 J/(mol K)
Rotational constants (GHz): 1.309, 0.176, 0.155

Nc1ccc(-c2ccc(Br)o2)cc1, C10H8BrNO

Harmonic vibrations (cm^-1): 20, 69, 80, 154, 212, 227, 284, 294, 362, 372, 402, 410, 486, 512, 602, 607, 638, 650, 673, 734, 789, 826, 834, 844, 850, 931, 944, 955, 974, 1030, 1034, 1073, 1091, 1147, 1166, 1201, 1237, 1308, 1312, 1316, 1359, 1378, 1471, 1529, 1564, 1622, 1641, 1659, 1676, 3174, 3176, 3193, 3207, 3262, 3281, 3570, 3674
Zero-point energy: 413 kJ/mol
Entropy at 298.15 K (vibrations below 60 cm^-1 counted as 60): 445.9 J/(mol K)
Rotational constants (GHz): 2.058, 0.220, 0.199

Nc1ccc(-c2ccc(C(F)(F)F)cc2)o1, C11H8F3NO

Harmonic vibrations (cm^-1): 9, 37, 50, 90, 133, 182, 193, 230, 239, 298, 340, 402, 410, 413, 461, 498, 509, 586, 600, 631, 642, 648, 681, 704, 732, 750, 767, 790, 838, 847, 861, 937, 975, 990, 1004, 1029, 1034, 1063, 1092, 1124, 1131, 1172, 1203, 1207, 1246, 1310, 1328, 1335, 1347, 1359, 1430, 1460, 1548, 1601, 1622, 1644, 1664, 1681, 3193, 3204, 3211, 3218, 3259, 3273, 3560, 3666
Zero-point energy: 453 kJ/mol
Entropy at 298.15 K (vibrations below 60 cm^-1 counted as 60): 485.1 J/(mol K)
Rotational constants (GHz): 1.849, 0.207, 0.193